Conformers, computed (isolated molecules, atoms numbered as in the SMILES, hydrogens last, ±0.4 kJ/mol)

CP(C)[C@H]1C[C@H]1NC(=O)[C@@H]1CCC[C@H]2[C@@H]3SCCC[C@]123

conformer	shape	energy above the lowest (kJ/mol)
1	C1-P2-C4-C5 -170°; C5-C6-N7-C8 152°; C6-N7-C8-O9 -2°; N7-C8-C10-C11 -99°	0.0
2	C1-P2-C4-C5 -169°; C5-C6-N7-C8 -134°; C6-N7-C8-O9 1°; N7-C8-C10-C11 -104°	6.9
3	C1-P2-C4-C5 -169°; C5-C6-N7-C8 -123°; C6-N7-C8-O9 -1°; N7-C8-C10-C11 89°	7.9
4	C1-P2-C4-C5 86°; C5-C6-N7-C8 -89°; C6-N7-C8-O9 -6°; N7-C8-C10-C11 88°	9.7
5	C1-P2-C4-C5 -166°; C5-C6-N7-C8 -122°; C6-N7-C8-O9 2°; N7-C8-C10-C11 -157°	11.0

CP(C)[C@H]1C[C@H]1NS(=O)(=O)[C@@]12CCC[C@H]1CCC2

conformer	shape	energy above the lowest (kJ/mol)
1	C1-P2-C4-C5 -164°; C5-C6-N7-S8 166°; C6-N7-S8-O9 3°; N7-S8-C11-C12 69°	0.0
2	C1-P2-C4-C5 85°; C5-C6-N7-S8 -80°; C6-N7-S8-O9 -4°; N7-S8-C11-C12 68°	3.6
3	C1-P2-C4-C5 88°; C5-C6-N7-S8 -84°; C6-N7-S8-O9 -2°; N7-S8-C11-C12 67°	3.7
4	C1-P2-C4-C5 95°; C5-C6-N7-S8 168°; C6-N7-S8-O9 -132°; N7-S8-C11-C12 -177°	6.3

CP(C)[C@H]1C[C@@H]1NS(=O)(=O)[C@@]12CCC[C@H]1CCC2

conformer	shape	energy above the lowest (kJ/mol)
1	C1-P2-C4-C5 85°; C5-C6-N7-S8 -142°; C6-N7-S8-O9 178°; N7-S8-C11-C12 81°	0.0
2	C1-P2-C4-C5 90°; C5-C6-N7-S8 -140°; C6-N7-S8-O9 6°; N7-S8-C11-C12 68°	4.2
3	C1-P2-C4-C5 94°; C5-C6-N7-S8 110°; C6-N7-S8-O9 14°; N7-S8-C11-C12 74°	5.2
4	C1-P2-C4-C5 -167°; C5-C6-N7-S8 -153°; C6-N7-S8-O9 -114°; N7-S8-C11-C12 -169°	8.9